Proton affinities (computed, isolated molecules, 298.15 K, ±0.02 eV)

C=Cc1ncccc1CO

ion formed: atom, proton affinity (eV)
- C=Cc1[nH+]cccc1CO: N, 9.903
- C=Cc1ncccc1C[OH2+]: O, 8.256

C=Cc1ncccc1Cl

- C=Cc1[nH+]cccc1Cl: N, 9.563